# Bonds broken and formed (computed, gas phase, 298.15 K, bond dissociation enthalpies in kJ/mol, ±2 kJ/mol)

CSCC(C)(C)C#N + ammonia, N → CSN + CC(C)(C)C#N
Broken: S-C in CSCC(C)(C)C#N 307, N-H in ammonia, N 449
Formed: S-N in CSN 281, C-H in CC(C)(C)C#N 433
ΔH = 756 - 714 = 42 kJ/mol